Relaxed molecules, computed positions (Å). Atoms in the order of the SMILES, hydrogens last

atom x y z
C1 2.055 0.710 1.313
P2 0.247 0.984 1.496
C3 0.076 2.495 0.467
C4 -0.349 -0.252 0.284
C5 -1.294 -1.167 0.580
C6 -1.758 -2.147 -0.402
O7 -2.613 -2.987 -0.160
C8 -1.096 -2.017 -1.697
C9 -0.165 -1.071 -1.894
O10 0.232 -0.185 -0.952
H11 2.371 0.743 0.272
H12 2.574 1.489 1.870
H13 2.325 -0.252 1.746
H14 0.557 2.387 -0.504
H15 -0.979 2.727 0.327
H16 0.536 3.325 1.003
H17 -1.724 -1.179 1.570
H18 -1.360 -2.687 -2.500
H19 0.364 -0.917 -2.821

SMILES: CP(C)c1cc(=O)cco1

atom x y z
C1 0.786 -0.171 -1.990
C2 0.172 0.381 -0.744
C3 0.306 -0.159 0.467
C4 -0.330 0.399 1.693
S5 -1.520 -0.754 2.451
H6 0.020 -0.423 -2.724
H7 1.362 -1.069 -1.775
H8 1.449 0.558 -2.456
H9 -0.423 1.284 -0.847
H10 0.884 -1.070 0.592
H11 0.407 0.566 2.480
H12 -0.820 1.348 1.484
H13 -2.292 -0.889 1.368

SMILES: C/C=C/CS